One bond to hydrogen stretched or pressed: calculated positions (Å) and forces (eV/Å, ±0.009); atoms in the order of the SMILES, hydrogens last

molecule                    bond     relaxed length (Å)  length (Å)  force on H, away from its neighbour (eV/Å)  energy above the relaxed shape (eV)
O=C(C[C@@H]1CO1)[C@H](O)Cl  C3–H11   1.090               1.002       3.767                                       0.152
Nc1ccc(N(O)C(=O)O)cc1       C12–H20  1.082               1.298       -4.145                                      0.549
CP(C)[C@@H]1CC[C@H](CCl)C1  C3–H14   1.088               0.959       6.439                                       0.371

**O=C(C[C@@H]1CO1)[C@H](O)Cl**

atom x y z Fx Fy Fz
O1 -1.256 -0.174 -1.343 0.047 -0.003 0.013
C2 -0.251 0.286 -0.849 -0.044 0.054 0.030
C3 0.955 -0.546 -0.509 -0.331 2.594 2.433
C4 0.788 -1.153 0.864 -0.014 0.060 0.070
C5 -0.501 -1.608 1.376 0.019 -0.005 0.018
O6 0.059 -0.355 1.802 0.004 -0.024 -0.004
C7 -0.220 1.778 -0.541 -0.001 0.010 0.029
O8 -1.455 2.334 -0.619 0.001 -0.010 -0.003
Cl9 0.925 2.450 -1.802 0.006 -0.002 -0.003
H10 1.848 0.078 -0.522 -0.027 0.034 0.039
H11 1.055 -1.270 -1.194 0.371 -2.721 -2.579
H12 1.682 -1.607 1.274 -0.008 0.001 -0.004
H13 -0.518 -2.374 2.140 -0.003 0.010 -0.011
H14 -1.382 -1.525 0.754 -0.009 0.002 -0.010
H15 0.246 2.002 0.413 -0.004 -0.005 -0.015
H16 -1.982 1.746 -1.181 -0.008 0.005 -0.002

**Nc1ccc(N(O)C(=O)O)cc1**

atom x y z Fx Fy Fz
N1 2.147 0.460 2.959 -0.049 0.031 0.026
C2 1.393 0.296 1.792 0.315 -0.003 0.106
C3 0.006 0.430 1.811 -0.020 -0.024 -0.067
C4 -0.761 0.206 0.677 -0.012 0.014 0.001
C5 -0.142 -0.161 -0.519 -0.065 0.021 0.071
N6 -0.861 -0.403 -1.712 0.053 -0.008 -0.030
O7 -0.056 -0.781 -2.788 -0.029 -0.002 -0.007
C8 -2.163 -0.328 -2.049 -0.013 -0.014 -0.016
O9 -2.546 -0.580 -3.182 0.004 0.004 0.003
O10 -2.990 0.037 -1.057 0.021 0.009 0.026
C11 1.245 -0.300 -0.550 0.262 -0.041 -0.089
C12 1.997 -0.074 0.593 3.654 -0.413 -0.183
H13 3.108 0.706 2.792 0.000 -0.012 -0.034
H14 1.729 1.083 3.631 -0.001 -0.021 -0.014
H15 -0.492 0.708 2.732 0.019 -0.003 -0.006
H16 -1.828 0.323 0.735 0.005 -0.008 -0.001
H17 -0.727 -0.884 -3.490 0.014 0.004 0.019
H18 -3.866 0.039 -1.458 -0.021 0.001 -0.012
H19 1.735 -0.583 -1.466 -0.022 0.002 0.008
H20 3.286 -0.216 0.538 -4.115 0.461 0.199

**CP(C)[C@@H]1CC[C@H](CCl)C1**

atom x y z Fx Fy Fz
C1 0.645 -2.325 1.768 0.018 -0.009 -0.023
P2 -0.773 -1.719 0.770 0.053 -0.044 0.039
C3 -1.975 -1.430 2.129 4.975 -2.828 2.274
C4 -0.222 0.013 0.483 0.015 0.004 -0.011
C5 -1.315 0.865 -0.219 -0.012 -0.021 -0.007
C6 -0.667 1.399 -1.504 -0.014 -0.009 -0.017
C7 0.832 1.399 -1.199 -0.019 0.001 -0.005
C8 1.668 1.521 -2.449 0.002 0.028 -0.015
Cl9 3.420 1.547 -2.076 0.002 -0.002 0.001
C10 1.008 0.087 -0.439 -0.005 -0.003 0.030
H11 0.406 -3.305 2.183 -0.003 0.012 -0.002
H12 1.523 -2.436 1.134 0.006 -0.002 0.001
H13 0.881 -1.642 2.586 -0.005 -0.008 0.001
H14 -2.753 -0.987 1.786 -5.216 2.973 -2.327
H15 -1.543 -0.821 2.927 0.074 -0.076 0.014
H16 -2.290 -2.386 2.546 0.099 -0.025 0.021
H17 0.026 0.460 1.450 0.002 0.006 0.006
H18 -1.621 1.687 0.427 0.000 0.008 0.006
H19 -2.212 0.283 -0.442 0.017 0.011 0.002
H20 -1.046 2.378 -1.795 0.005 0.001 -0.001
H21 -0.858 0.711 -2.332 0.005 0.003 0.008
H22 1.065 2.235 -0.533 0.006 0.009 0.007
H23 1.504 0.674 -3.111 0.001 -0.006 -0.002
H24 1.458 2.443 -2.987 0.005 -0.016 0.009
H25 1.949 0.030 0.105 -0.010 0.003 -0.002
H26 0.991 -0.739 -1.159 0.001 -0.008 -0.011